**Effects of one substituent, calculated (isolated molecules, 298.15 K, ±2 kJ/mol)**

Bond dissociation enthalpy

substituent	molecule	product	bond dissociation enthalpy (kJ/mol)
ethyl	CCCNC(=O)NCO	CCCNC(=O)[N]CO + [H]	434
cyclopropyl	O=C(NCO)NCC1CC1	O=C([N]CO)NCC1CC1 + [H]	436
vinyl	C=CCNC(=O)NCO	C=CCNC(=O)[N]CO + [H]	436
benzyl	O=C(NCO)NCCc1ccccc1	O=C([N]CO)NCCc1ccccc1 + [H]	437
ethynyl	C#CCNC(=O)NCO	C#CCNC(=O)[N]CO + [H]	437
carbamoyl	NC(=O)CNC(=O)NCO	NC(=O)CNC(=O)[N]CO + [H]	438
acetyl	CC(=O)CNC(=O)NCO	CC(=O)CNC(=O)[N]CO + [H]	439
methoxy	COCNC(=O)NCO	COCNC(=O)[N]CO + [H]	439
bromo	O=C(NCO)NCBr	O=C([N]CO)NCBr + [H]	441
chloro	O=C(NCO)NCCl	O=C([N]CO)NCCl + [H]	441
hydroxy	O=C(NCO)NCO	O=C([N]CO)NCO + [H]	442
acetamido	CC(=O)NCNC(=O)NCO	CC(=O)NCNC(=O)[N]CO + [H]	442

Proton affinity

substituent	molecule	product	proton affinity (kJ/mol)
trifluoromethoxy	CN(C)NC(=O)NOC(F)(F)F	CN(C)NC(=[OH+])NOC(F)(F)F	887
H	CN(C)NC(N)=O	CN(C)NC(N)=[OH+]	906
ethynyl	C#CNC(=O)NN(C)C	C#CNC(=[OH+])NN(C)C	910
methylthio	CSNC(=O)NN(C)C	CSNC(=[OH+])NN(C)C	931
carboxymethyl	CN(C)NC(=O)NCC(=O)O	CN(C)NC(=[OH+])NCC(=O)O	933
cyclobutyl	CN(C)NC(=O)NC1CCC1	CN(C)NC(=[OH+])NC1CCC1	944
cyclopropyl	CN(C)NC(=O)NC1CC1	CN(C)NC(=[OH+])NC1CC1	948

substituent	molecule	product	proton affinity (kJ/mol)
cyanomethyl	N#CCN(CC#N)C(=O)O	N#CCN(CC#N)C(=O)[OH2+]	667
H	N#CCNC(=O)O	N#CCNC(=O)[OH2+]	687
propynyl	CC#CN(CC#N)C(=O)O	CC#CN(CC#N)C(=O)[OH2+]	695
propargyl	C#CCN(CC#N)C(=O)O	C#CCN(CC#N)C(=O)[OH2+]	710
2-thienyl	N#CCN(C(=O)O)c1cccs1	N#CCN(C(=O)[OH2+])c1cccs1	713
4-chlorophenyl	N#CCN(C(=O)O)c1ccc(Cl)cc1	N#CCN(C(=O)[OH2+])c1ccc(Cl)cc1	713
phenyl	N#CCN(C(=O)O)c1ccccc1	N#CCN(C(=O)[OH2+])c1ccccc1	725